Calculated tautomers (gas phase, 298.15 K, ±2 kJ/mol)

tautomer A: tautomer B, ΔH (A to B) (kJ/mol), ΔG (A to B) (kJ/mol)
CCC(CC#N)=C(O)NCO: CCC(CC#N)C(=O)NCO, -104.5, -102.2
CCC(CC#N)C(O)=NCO: CCC(CC#N)C(=O)NCO, -56.2, -55.8
CCC(CC(=O)O)=C(O)NCN: CCC(CC(=O)O)C(=O)NCN, -104.0, -105.5
CCC(C=C(O)O)C(=O)NCN: CCC(CC(=O)O)C(=O)NCN, -86.0, -89.7
CCC(C=C(O)O)=C(O)NCN: CCC(CC(=O)O)C(=O)NCN, -185.3, -186.5
CCC(CC(=O)O)C(O)=NCN: CCC(CC(=O)O)C(=O)NCN, -50.8, -56.5
CCC(C=C(O)OC)=C(O)NCS(C)(=O)=O: CCC(CC(=O)OC)C(=O)NCS(C)(=O)=O, -202.9, -206.4
CCC(C=C(O)OC)C(=O)NCS(C)(=O)=O: CCC(CC(=O)OC)C(=O)NCS(C)(=O)=O, -107.7, -110.5
CCC(CC(=O)OC)=C(O)NCS(C)(=O)=O: CCC(CC(=O)OC)C(=O)NCS(C)(=O)=O, -90.9, -95.3
CCC(CC(=O)OC)C(O)=NCS(C)(=O)=O: CCC(CC(=O)OC)C(=O)NCS(C)(=O)=O, -54.9, -58.0
CCC(CC(F)(F)F)C(O)=NCc1ccccc1: CCC(CC(F)(F)F)C(=O)NCc1ccccc1, -59.8, -61.4
CCC(CC(F)(F)F)=C(O)NCc1ccccc1: CCC(CC(F)(F)F)C(=O)NCc1ccccc1, -104.1, -105.5
CCC(CC)=C(O)NCN(C)C: CCC(CC)C(=O)NCN(C)C, -94.3, -94.3
CCC(CC)C(O)=NCN(C)C: CCC(CC)C(=O)NCN(C)C, -38.2, -39.8
CCC(CN)=C(O)NCOC(C)=O: CCC(CN)C(=O)NCOC(C)=O, -85.4, -85.4
C=C(O)OCNC(=O)C(CC)CN: CCC(CN)C(=O)NCOC(C)=O, -109.4, -115.7
C=C(O)OCN=C(O)C(CC)CN: CCC(CN)C(=O)NCOC(C)=O, -162.8, -165.4
CCC(CN)C(O)=NCOC(C)=O: CCC(CN)C(=O)NCOC(C)=O, -51.3, -52.6
CCC(CS)C(O)=NCC(C)(C)C: CCC(CS)C(=O)NCC(C)(C)C, -59.4, -60.3
CCC(CS)=C(O)NCC(C)(C)C: CCC(CS)C(=O)NCC(C)(C)C, -101.5, -99.5
CCC(CSC)=C(O)NCN: CCC(CSC)C(=O)NCN, -91.3, -92.2
CCC(CSC)C(O)=NCN: CCC(CSC)C(=O)NCN, -53.6, -52.5